**Bond lengths and angles (computed, gas phase, atoms numbered as in the SMILES, hydrogens last)**

**CC(=O)[C@]1(C(F)(F)F)C[C@@](Cl)(C(N)=O)CCS1**

bond	length (Å)
C1-C2	1.500
C2=O3	1.206
C2-C4	1.562
C4-C5	1.540
C5-F6	1.340
C5-F7	1.332
C5-F8	1.331
C4-C9	1.534
C9-C10	1.532
C10-Cl11	1.810
C10-C12	1.540
C12-N13	1.346
C12=O14	1.216
C10-C15	1.525
C15-C16	1.515
C16-S17	1.804
S17-C4	1.824

angle	value (degrees)
C1-C2-O3	122.5
C1-C2-C4	119.3
O3-C2-C4	118.2
C2-C4-C5	105.3
C2-C4-C9	111.3
C2-C4-S17	114.8
C5-C4-C9	107.1
C5-C4-S17	104.8
C9-C4-S17	112.7
C4-C5-F6	110.7
C4-C5-F7	112.4
C4-C5-F8	111.5
F6-C5-F7	107.4
F6-C5-F8	107.5

**CN[C@H]1CC[C@H](SC[C@H](C(=O)OC)N(C)Cc2nnon2)C1**

bond	length (Å)
C1-N2	1.455
N2-C3	1.459
C3-C4	1.530
C4-C5	1.535
C5-C6	1.549
C6-S7	1.810
S7-C8	1.810
C8-C9	1.519
C9-C10	1.526
C10=O11	1.206
C10-O12	1.340
O12-C13	1.435
C9-N14	1.463
N14-C15	1.459
N14-C16	1.456
C16-C17	1.488
C17:N18	1.385
N18:N19	1.251
N19:O20	1.398
O20:N21	1.355
C6-C22	1.536
C22-C3	1.524
N21:C17	1.298

angle	value (degrees)
C1-N2-C3	113.3
N2-C3-C4	110.6
N2-C3-C22	109.3
C4-C3-C22	101.8
C3-C4-C5	104.6
C4-C5-C6	105.3
C5-C6-S7	115.5
C5-C6-C22	105.7
S7-C6-C22	114.0
C6-S7-C8	101.0
S7-C8-C9	108.3
C8-C9-C10	109.6
C8-C9-N14	111.5
C10-C9-N14	111.7

**CN[C@H]1CC[C@H](SC[C@@H](C(=O)OC)N(C)Cc2nnon2)C1**

bond	length (Å)
C1-N2	1.453
N2-C3	1.459
C3-C4	1.555
C4-C5	1.545
C5-C6	1.529
C6-S7	1.808
S7-C8	1.816
C8-C9	1.533
C9-C10	1.528
C10=O11	1.204
C10-O12	1.339
O12-C13	1.434
C9-N14	1.455
N14-C15	1.459
N14-C16	1.461
C16-C17	1.491
C17:N18	1.386
N18:N19	1.254
N19:O20	1.388
O20:N21	1.358
C6-C22	1.525
C22-C3	1.529
N21:C17	1.299

angle	value (degrees)
C1-N2-C3	113.2
N2-C3-C4	114.6
N2-C3-C22	109.7
C4-C3-C22	103.5
C3-C4-C5	106.2
C4-C5-C6	104.6
C5-C6-S7	111.7
C5-C6-C22	102.9
S7-C6-C22	115.9
C6-S7-C8	99.7
S7-C8-C9	116.2
C8-C9-C10	111.4
C8-C9-N14	114.9
C10-C9-N14	114.1

**CN[C@H]1CC[C@@H](SC[C@@H](C(=O)OC)N(C)Cc2nnon2)C1**

bond	length (Å)
C1-N2	1.455
N2-C3	1.449
C3-C4	1.535
C4-C5	1.532
C5-C6	1.554
C6-S7	1.814
S7-C8	1.806
C8-C9	1.526
C9-C10	1.523
C10=O11	1.201
C10-O12	1.340
O12-C13	1.434
C9-N14	1.464
N14-C15	1.460
N14-C16	1.457
C16-C17	1.499
C17:N18	1.387
N18:N19	1.253
N19:O20	1.393
O20:N21	1.356
C6-C22	1.535
C22-C3	1.524
N21:C17	1.300

angle	value (degrees)
C1-N2-C3	113.5
N2-C3-C4	117.9
N2-C3-C22	111.8
C4-C3-C22	102.0
C3-C4-C5	103.9
C4-C5-C6	105.6
C5-C6-S7	116.1
C5-C6-C22	105.5
S7-C6-C22	108.7
C6-S7-C8	101.1
S7-C8-C9	113.6
C8-C9-C10	107.4
C8-C9-N14	112.0
C10-C9-N14	108.6